Acidities, computed (isolated molecules, 298.15 K, machine-learned potential, ±0.5 kcal/mol)

NCN1CCN(C=O)CC1:

{"ion_formed": "[NH-]CN1CCN(C=O)CC1", "atom": "N", "deprotonation_enthalpy_kcal_per_mol": 382.7}

NCN1CCN(F)CC1:

{"ion_formed": "[NH-]CN1CCN(F)CC1", "atom": "N", "deprotonation_enthalpy_kcal_per_mol": 383.7}

NCN1CCN(S)CC1:

{"ion_formed": "NCN1CCN([S-])CC1", "atom": "S", "deprotonation_enthalpy_kcal_per_mol": 351.1}
{"ion_formed": "[NH-]CN1CCN(S)CC1", "atom": "N", "deprotonation_enthalpy_kcal_per_mol": 385.6}

NCN1CCN([N+](=O)[O-])CC1:

{"ion_formed": "[NH-]CN1CCN([N+](=O)[O-])CC1", "atom": "N", "deprotonation_enthalpy_kcal_per_mol": 379.6}